## Calculated vibrations of COc1cc(C(F)(F)F)cnn1, C6H5F3N2O (gas phase, harmonic)

Frequencies (harmonic, cm-1): 21, 86, 146, 148, 189, 245, 263, 299, 318, 386, 466, 490, 550, 590, 624, 676, 684, 758, 766, 899, 920, 932, 1016, 1063, 1098, 1134, 1186, 1195, 1209, 1227, 1253, 1288, 1383, 1423, 1450, 1495, 1508, 1510, 1595, 1672, 3064, 3146, 3179, 3204, 3230
Zero-point energy: 3.099 eV
Entropy at 298.15 K (vibrations below 60 cm^-1 counted as 60): 419.5 J/(mol K)
Rotational constants (GHz): 2.156, 0.536, 0.465